Calculated isomers (isolated molecules, 298.15 K, machine-learned potential, ±0.011 eV)

C8H14O4S:

isomer: enthalpy above the lowest of these (eV)
C=COC[C@H](O)[C@@H]1OSC[C@H]1CO: 0.000
C=COC[C@H](O)[C@H]1OSC[C@@H]1CO: 0.086
C=COC[C@H](O)[C@@H]1OSC[C@@H]1CO: 0.103
C=COC[C@H](O)[C@H]1OSC[C@H]1CO: 0.129

C14H25N:

C1CC[C@H]2CCC[C@H]3CCNC[C@]23CC1: 0.000
C1CC[C@H]2CCC[C@@H]3CCNC[C@]23CC1: 0.055
C1CC[C@H]2CCC[C@H]3CCNC[C@@]23CC1: 0.088
C1CC[C@H]2CCC[C@@H]3CCNC[C@@]23CC1: 0.260

C14H15N3:

C(=N\C1CCCC1)/c1ncnc2ccccc12: 0.000
C(=N/C1CCCC1)/c1ncnc2ccccc12: 0.249

C9H13F3O2:

COC(=O)[C@H]1CCCC[C@@H]1C(F)(F)F: 0.000
COC(=O)[C@H]1CCCC[C@H]1C(F)(F)F: 0.076

C5H13N2P:

CP(C)C1NCCN1: 0.000
CP(C)C/N=C/CN: 0.111
CP(C)/C=N/CCN: 0.171

C5H11FO:

CC(C)(F)CCO: 0.000
CC(C)(CO)CF: 0.224
COCC(C)(C)F: 0.435
COC(C)(C)CF: 0.608

C12H14FNO:

C=C[C@H](CN)O/C=C\c1ccc(F)cc1: 0.000
C=C[C@H](CN)O/C=C/c1ccc(F)cc1: 0.041

C20H27NOSi:

Cc1cccc(C#C[C@]23CC[C@H](C(=O)[Si](C)(C)C)[C@H]2CCN3)c1: 0.000
Cc1cccc(C#C[C@]23CC[C@@H](C(=O)[Si](C)(C)C)[C@H]2CCN3)c1: 0.059
Cc1cccc(C#C[C@]23CC[C@@H](C(=O)[Si](C)(C)C)[C@@H]2CCN3)c1: 0.486
Cc1cccc(C#C[C@]23CC[C@H](C(=O)[Si](C)(C)C)[C@@H]2CCN3)c1: 0.500